**Conformers (computed, isolated molecules, atoms numbered as in the SMILES, hydrogens last, ±0.1 kcal/mol)**

N#Cc1ccc(COC(=S)C[N+](=O)[O-])cc1:

conformer: shape | relative energy (kcal/mol)
1: C5-C6-C7-O8 39°; C6-C7-O8-C9 75°; C7-O8-C9-S10 6°; O8-C9-C11-N12 43°; C9-C11-N12-O13 -127° | 0.00
2: C5-C6-C7-O8 134°; C6-C7-O8-C9 165°; C7-O8-C9-S10 7°; O8-C9-C11-N12 47°; C9-C11-N12-O13 46° | 0.44
3: C5-C6-C7-O8 140°; C6-C7-O8-C9 167°; C7-O8-C9-S10 7°; O8-C9-C11-N12 41°; C9-C11-N12-O13 51° | 0.44
4: C5-C6-C7-O8 129°; C6-C7-O8-C9 169°; C7-O8-C9-S10 7°; O8-C9-C11-N12 57°; C9-C11-N12-O13 -153° | 0.49
5: C5-C6-C7-O8 126°; C6-C7-O8-C9 -82°; C7-O8-C9-S10 -1°; O8-C9-C11-N12 33°; C9-C11-N12-O13 -111° | 0.80

NC(=O)CC(=S)OCF:

1: H10-N1-C2-O3 0°; N1-C2-C4-C5 -31°; C2-C4-C5-S6 -99°; C4-C5-O7-C8 -174°; C5-O7-C8-F9 83° | 0.00
2: H10-N1-C2-O3 -4°; N1-C2-C4-C5 47°; C2-C4-C5-S6 105°; C4-C5-O7-C8 177°; C5-O7-C8-F9 -176° | 0.40
3: H10-N1-C2-O3 -170°; N1-C2-C4-C5 -173°; C2-C4-C5-S6 99°; C4-C5-O7-C8 175°; C5-O7-C8-F9 84° | 0.96
4: H10-N1-C2-O3 3°; N1-C2-C4-C5 165°; C2-C4-C5-S6 107°; C4-C5-O7-C8 175°; C5-O7-C8-F9 180° | 1.43
5: H10-N1-C2-O3 168°; N1-C2-C4-C5 130°; C2-C4-C5-S6 118°; C4-C5-O7-C8 178°; C5-O7-C8-F9 180° | 1.68

NC(=O)COC(=S)CC(F)(F)F:

1: H13-N1-C2-O3 0°; N1-C2-C4-O5 -10°; C2-C4-O5-C6 171°; C4-O5-C6-S7 2°; O5-C6-C8-C9 54° | 0.00
2: H13-N1-C2-O3 179°; N1-C2-C4-O5 15°; C2-C4-O5-C6 82°; C4-O5-C6-S7 1°; O5-C6-C8-C9 85° | 0.16
3: H13-N1-C2-O3 9°; N1-C2-C4-O5 161°; C2-C4-O5-C6 -72°; C4-O5-C6-S7 -2°; O5-C6-C8-C9 79° | 1.97
4: H13-N1-C2-O3 4°; N1-C2-C4-O5 17°; C2-C4-O5-C6 83°; C4-O5-C6-S7 -5°; O5-C6-C8-C9 -78° | 2.07